## Computed reaction enthalpies from bond strengths (isolated molecules, 298.15 K, bond dissociation enthalpies in kcal/mol, ±0.4 kcal/mol)

CNCC(F)(F)F + CCl → C + CNC(Cl)C(F)(F)F; broken H-C in CNCC(F)(F)F 91.0, C-Cl in CCl 83.6; formed H-C in C 104.7, C-Cl in CNC(Cl)C(F)(F)F 76.4; ΔH 174.6 - 181.1 = -6.5 kcal/mol

CNCC=O + S → O=CCNCS + [H][H]; broken C-H in CNCC=O 92.2, S-H in S 90.9; formed C-S in O=CCNCS 68.3, H-H in [H][H] 104.1; ΔH 183.1 - 172.4 = 10.7 kcal/mol

CNCN + BrBr → CNCBr + NBr; broken C-N in CNCN 80.6, Br-Br in BrBr 46.0; formed C-Br in CNCBr 68.8, N-Br in NBr 52.1; ΔH 126.6 - 120.9 = 5.7 kcal/mol

CNCOC(C)=O + CCl → CC(=O)OCN(C)C + Cl; broken N-H in CNCOC(C)=O 98.8, C-Cl in CCl 83.6; formed N-C in CC(=O)OCN(C)C 81.2, H-Cl in Cl 103.0; ΔH 182.4 - 184.2 = -1.8 kcal/mol